**Bond dissociation enthalpy by substituent (calculated, gas phase, 298.15 K, from a machine-learned potential, ±0.5 kcal/mol)**

substituent: molecule | product | bond dissociation enthalpy (kcal/mol)
hydroxy: OCCCCC1CC1 | OCC[CH]CC1CC1 + [H] | 98.5
benzyl: c1ccc(CCCCCC2CC2)cc1 | [CH](CCCc1ccccc1)CC1CC1 + [H] | 98.5
mercapto: SCCCCC1CC1 | SCC[CH]CC1CC1 + [H] | 98.9
methylthio: CSCCCCC1CC1 | CSCC[CH]CC1CC1 + [H] | 99.0
formyl: O=CCCCCC1CC1 | O=CCC[CH]CC1CC1 + [H] | 99.0
ethyl: CCCCCCC1CC1 | CCCC[CH]CC1CC1 + [H] | 99.0
tert-butyl: CC(C)(C)CCCCC1CC1 | CC(C)(C)CC[CH]CC1CC1 + [H] | 99.1
methyl: CCCCCC1CC1 | CCC[CH]CC1CC1 + [H] | 99.1
nitro: O=[N+]([O-])CCCCC1CC1 | O=[N+]([O-])CC[CH]CC1CC1 + [H] | 99.2
dimethylamino: CN(C)CCCCC1CC1 | CN(C)CC[CH]CC1CC1 + [H] | 99.2
carbamoyl: NC(=O)CCCCC1CC1 | NC(=O)CC[CH]CC1CC1 + [H] | 99.3
cyano: N#CCCCCC1CC1 | N#CCC[CH]CC1CC1 + [H] | 99.6

formyl: NCCC(O)(O)C=O | NCCC([O])(O)C=O + [H] | 104.6
isopropyl: CC(C)C(O)(O)CCN | CC(C)C([O])(O)CCN + [H] | 107.5
H: NCCC(O)O | NCCC([O])O + [H] | 107.6
ethynyl: C#CC(O)(O)CCN | C#CC([O])(O)CCN + [H] | 110.7
carboxymethyl: NCCC(O)(O)CC(=O)O | NCCC([O])(O)CC(=O)O + [H] | 111.0
trifluoromethoxy: NCCC(O)(O)OC(F)(F)F | NCCC([O])(O)OC(F)(F)F + [H] | 113.7